Proton affinities (computed, gas phase, 298.15 K, ±2 kJ/mol)

**CC(C)(C)CC(=O)OC(=O)CC(F)F**

| ion formed | atom | proton affinity (kJ/mol) |
| --- | --- | --- |
| CC(C)(C)CC(=[OH+])OC(=O)CC(F)F | O | 834.9 |
| CC(C)(C)CC(=O)OC(=[OH+])CC(F)F | O | 829.2 |

**CCC1CCCC(CC)O1**

| ion formed | atom | proton affinity (kJ/mol) |
| --- | --- | --- |
| CCC1CCCC(CC)[OH+]1 | O | 856.9 |

**CC(=O)Nc1cnno1**

| ion formed | atom | proton affinity (kJ/mol) |
| --- | --- | --- |
| CC(=O)Nc1cn[nH+]o1 | N | 814.6 |

**CN(C)c1ccccc1C=O**

| ion formed | atom | proton affinity (kJ/mol) |
| --- | --- | --- |
| C[NH+](C)c1ccccc1C=O | N | 971.6 |

**C=CC=Nc1ccc(C)cc1**

| ion formed | atom | proton affinity (kJ/mol) |
| --- | --- | --- |
| C=CC=[NH+]c1ccc(C)cc1 | N | 947.9 |